Computed positions (Å) and forces (eV/Å, ±0.009), one bond to hydrogen stretched or pressed. Atoms in the order of the SMILES, hydrogens last

molecule	bond	relaxed length (Å)	length (Å)	force on H, away from its neighbour (eV/Å)	energy above the relaxed shape (eV)
N#Cc1ccc([C@H]2O[C@H]2B(O)O)cc1	C9–H18	1.08	1.19	-2.70	0.16
COCBCOC	C7–H18	1.10	1.31	-3.74	0.51
CC(=O)CCC(=O)c1ccc(Cl)cc1	C13–H24	1.07	1.29	-4.24	0.56

## N#Cc1ccc([C@H]2O[C@H]2B(O)O)cc1

22
positions, forces
N -2.75 -1.17 4.19 0.02 0.02 -0.03
C -2.19 -0.73 3.28 -0.02 -0.02 0.03
C -1.49 -0.18 2.15 0.01 0.00 0.01
C -2.15 -0.07 0.92 0.01 0.01 -0.01
C -1.47 0.44 -0.17 0.01 0.00 0.00
C -0.14 0.85 -0.05 -0.02 -0.01 0.01
C 0.57 1.39 -1.24 -0.03 0.03 -0.06
O 1.99 1.36 -1.21 -0.02 -0.06 -0.08
C 1.30 0.53 -2.19 0.23 0.99 -2.29
B 1.42 -1.02 -1.93 0.01 -0.03 -0.11
O 0.82 -1.87 -2.80 0.01 -0.01 0.02
O 2.10 -1.49 -0.86 0.00 0.01 0.01
C 0.50 0.74 1.18 0.02 0.01 0.00
C -0.17 0.23 2.28 -0.01 -0.01 -0.02
H -3.18 -0.40 0.83 -0.01 0.00 0.00
H -1.97 0.52 -1.13 0.00 0.00 0.00
H 0.16 2.31 -1.64 0.00 0.01 0.01
H 1.39 0.94 -3.30 -0.20 -0.97 2.51
H 0.94 -2.79 -2.56 0.00 0.03 -0.01
H 2.48 -0.77 -0.35 0.01 0.00 0.00
H 1.53 1.07 1.26 -0.01 -0.01 0.00
H 0.33 0.14 3.23 0.01 0.00 0.01

## COCBCOC

18
positions, forces
C 1.89 1.05 -2.66 0.02 0.02 0.00
O 0.77 0.23 -2.40 -0.02 -0.02 0.01
C 0.46 0.21 -1.02 0.03 0.00 0.00
B -0.77 -0.67 -0.68 0.00 0.01 -0.02
C -1.24 -0.82 0.79 -0.02 0.00 -0.07
O -0.44 -0.10 1.71 -0.13 -0.20 0.40
C -0.89 -0.25 3.03 0.20 -2.97 0.59
H 2.78 0.68 -2.14 0.00 0.00 0.00
H 2.07 1.02 -3.74 -0.01 0.00 0.01
H 1.71 2.08 -2.36 0.00 -0.01 -0.01
H 0.28 1.22 -0.64 0.00 0.00 0.00
H 1.32 -0.15 -0.43 -0.02 0.00 -0.01
H -1.38 -1.25 -1.53 0.00 0.00 0.01
H -1.26 -1.89 1.05 0.02 0.02 0.04
H -2.30 -0.50 0.86 0.00 0.00 0.01
H -1.91 0.12 3.15 0.01 -0.25 0.02
H -0.23 0.32 3.67 0.04 -0.21 0.04
H -0.86 -1.51 3.40 -0.12 3.60 -1.01

## CC(=O)CCC(=O)c1ccc(Cl)cc1

25
positions, forces
C -1.08 -0.41 -4.08 -0.02 0.01 0.02
C -0.80 0.42 -2.86 0.03 -0.03 -0.02
O -1.68 1.00 -2.26 -0.02 0.02 0.01
C 0.64 0.50 -2.41 -0.01 0.02 -0.02
C 0.76 0.78 -0.93 -0.02 0.01 0.02
C 0.23 -0.39 -0.12 0.01 0.02 -0.03
O -0.14 -1.41 -0.67 -0.01 0.00 0.01
C 0.18 -0.27 1.36 -0.01 -0.05 0.05
C -0.32 -1.35 2.10 -0.01 -0.01 0.01
C -0.38 -1.29 3.48 0.02 0.01 -0.07
C 0.07 -0.15 4.13 0.07 0.20 0.21
Cl 0.00 -0.07 5.86 -0.01 -0.02 -0.01
C 0.58 0.94 3.42 1.21 3.09 1.81
C 0.63 0.86 2.03 0.08 0.22 0.07
H -2.11 -0.26 -4.41 0.02 0.00 0.00
H -0.39 -0.16 -4.88 0.01 0.00 -0.02
H -0.93 -1.46 -3.83 0.00 0.00 0.00
H 1.11 1.31 -2.99 0.00 -0.01 0.01
H 1.16 -0.42 -2.68 0.00 -0.01 0.00
H 0.18 1.67 -0.67 0.00 -0.01 0.00
H 1.79 0.97 -0.64 0.01 0.00 0.00
H -0.67 -2.22 1.57 0.00 0.00 0.00
H -0.77 -2.11 4.06 0.00 0.01 0.01
H 0.99 1.99 4.05 -1.35 -3.46 -2.05
H 1.02 1.71 1.48 -0.01 -0.01 -0.01